# Bond lengths and angles (calculated, isolated molecules, atoms numbered as in the SMILES, hydrogens last)

## O/N=C\[C@@]1(OC(F)(F)F)CCCCN1

bond,length (Å)
O1-N2,1.377
N2=C3,1.281
C3-C4,1.512
C4-O5,1.476
O5-C6,1.336
C6-F7,1.337
C6-F8,1.325
C6-F9,1.342
C4-C10,1.527
C10-C11,1.524
C11-C12,1.523
C12-C13,1.517
C13-N14,1.469
N14-C4,1.434

angle,value (degrees)
O1-N2-C3,118.1
N2-C3-C4,127.4
C3-C4-O5,110.4
C3-C4-C10,109.8
C3-C4-N14,110.9
O5-C4-C10,102.8
O5-C4-N14,112.5
C10-C4-N14,110.1
C4-O5-C6,121.2
O5-C6-F7,112.7
O5-C6-F8,108.6
O5-C6-F9,113.5
F7-C6-F8,107.4
F7-C6-F9,106.4

## ClC[C@@H]1C[C@@H]1/C=C/C1CC1

bond,length (Å)
Cl1-C2,1.796
C2-C3,1.491
C3-C4,1.507
C4-C5,1.501
C5-C6,1.483
C6=C7,1.335
C7-C8,1.481
C8-C9,1.509
C9-C10,1.504
C5-C3,1.512
C10-C8,1.498

angle,value (degrees)
Cl1-C2-C3,111.0
C2-C3-C4,118.1
C2-C3-C5,119.7
C4-C3-C5,59.6
C3-C4-C5,60.3
C4-C5-C6,121.7
C4-C5-C3,60.0
C6-C5-C3,120.7
C5-C6-C7,125.0
C6-C7-C8,125.4
C7-C8-C9,119.3
C7-C8-C10,121.6
C9-C8-C10,60.0
C8-C9-C10,59.6

## CO/C(CCl)=N/CC(C)C

bond,length (Å)
C1-O2,1.426
O2-C3,1.349
C3-C4,1.504
C4-Cl5,1.787
C3=N6,1.263
N6-C7,1.451
C7-C8,1.526
C8-C9,1.522
C8-C10,1.522

angle,value (degrees)
C1-O2-C3,115.3
O2-C3-C4,109.6
O2-C3-N6,121.6
C4-C3-N6,128.8
C3-C4-Cl5,110.4
C3-N6-C7,120.4
N6-C7-C8,110.6
C7-C8-C9,110.9
C7-C8-C10,109.8
C9-C8-C10,111.1

## Cc1ccc(C[C@@H](C#N)OC(F)(F)F)cc1

bond,length (Å)
C1-C2,1.502
C2:C3,1.394
C3:C4,1.389
C4:C5,1.393
C5-C6,1.504
C6-C7,1.526
C7-C8,1.473
C8#N9,1.155
C7-O10,1.434
O10-C11,1.347
C11-F12,1.316
C11-F13,1.338
C11-F14,1.332
C5:C15,1.394
C15:C16,1.389
C16:C2,1.394

angle,value (degrees)
C1-C2-C3,120.9
C1-C2-C16,120.9
C3-C2-C16,118.2
C2-C3-C4,121.1
C3-C4-C5,120.5
C4-C5-C6,121.2
C4-C5-C15,118.6
C6-C5-C15,120.2
C5-C6-C7,111.7
C6-C7-C8,111.4
C6-C7-O10,107.2
C8-C7-O10,109.7
C7-C8-N9,178.0
C7-O10-C11,115.4

## O=C(O)C[C@H]1C=C[C@@H](c2ccncc2)C=C1

bond,length (Å)
O1=C2,1.203
C2-O3,1.348
C2-C4,1.504
C4-C5,1.532
C5-C6,1.500
C6=C7,1.333
C7-C8,1.503
C8-C9,1.517
C9:C10,1.389
C10:C11,1.392
C11:N12,1.333
N12:C13,1.338
C13:C14,1.387
C8-C15,1.503
C15=C16,1.332
C16-C5,1.499
C14:C9,1.393

angle,value (degrees)
O1-C2-O3,122.6
O1-C2-C4,125.9
O3-C2-C4,111.5
C2-C4-C5,113.0
C4-C5-C6,111.2
C4-C5-C16,109.8
C6-C5-C16,112.0
C5-C6-C7,123.9
C6-C7-C8,124.1
C7-C8-C9,110.9
C7-C8-C15,111.8
C9-C8-C15,110.4
C8-C9-C10,121.8
C8-C9-C14,120.9